**Conformers of CCN(O)[C@H]1[C@@H](O)C[C@@H]1C=O (computed, isolated molecules, atoms numbered as in the SMILES, hydrogens last, ±0.004 eV)**

conformer,shape,relative energy (eV)
1,C1-C2-N3-O4 -70°; C2-N3-O4-H17 123°; C2-N3-C5-C6 -165°; C5-C6-O7-H20 -11°; C8-C9-C10-O11 -112°,0.000
2,C1-C2-N3-O4 71°; C2-N3-O4-H17 -114°; C2-N3-C5-C6 84°; C5-C6-O7-H20 -11°; C8-C9-C10-O11 2°,0.035
3,C1-C2-N3-O4 177°; C2-N3-O4-H17 -159°; C2-N3-C5-C6 -175°; C5-C6-O7-H20 -69°; C8-C9-C10-O11 -118°; hydrogen bond O4-H···O7 2.08 Å,0.063
4,C1-C2-N3-O4 -178°; C2-N3-O4-H17 -115°; C2-N3-C5-C6 97°; C5-C6-O7-H20 -19°; C8-C9-C10-O11 2°,0.084
5,C1-C2-N3-O4 70°; C2-N3-O4-H17 -166°; C2-N3-C5-C6 176°; C5-C6-O7-H20 172°; C8-C9-C10-O11 -9°; hydrogen bond O4-H···O7 2.00 Å,0.089